**Heats of reaction, computed (gas phase, 298.15 K, ±0.6 kcal/mol)**

reaction: type, heat of reaction (kcal/mol)
C#Cc1cocc1OC + ClCl (chlorine) -> C#Cc1coc(Cl)c1OC + Cl (hydrogen chloride): chlorination of the aromatic ring, -24.2
C#Cc1cocc1OC + ClCl (chlorine) -> C#Cc1c(OC)coc1Cl + Cl (hydrogen chloride): chlorination of the aromatic ring, -26.7
C#Cc1cocc1OC + ClCl (chlorine) -> C#Cc1cocc1OCCl + Cl (hydrogen chloride): chlorination of a saturated carbon, -29.7
C#Cc1cocc1OC + O[N+](=O)[O-] (nitric acid) -> C#Cc1coc([N+](=O)[O-])c1OC + O (water): nitration of the aromatic ring with nitric acid, -21.8